Bonds broken and formed, calculated (isolated molecules, 298.15 K, bond dissociation enthalpies in kJ/mol, from a machine-learned potential, ±2 kJ/mol)

NC(CF)CCl + C → CCl + CC(N)CF
Broken: Cl-C in NC(CF)CCl 355, C-H in C 438
Formed: Cl-C in CCl 350, C-H in CC(N)CF 427
ΔH = 793 - 777 = 16 kJ/mol

CCc1ccccn1 + ClCl → Cl + CCc1cc(Cl)ccn1
Broken: H-C in CCc1ccccn1 468, Cl-Cl in ClCl 242
Formed: H-Cl in Cl 431, C-Cl in CCc1cc(Cl)ccn1 402
ΔH = 710 - 833 = -123 kJ/mol